Geometry and vibrations (calculated, isolated molecules, Å, at the energy minimum):

COCN(C=O)Cc1ccc(OC)cc1, C11H15NO3:

30
COCN(C=O)Cc1ccc(OC)cc1 C11H15NO3
C 4.2651 -0.7110 -1.0772
O 3.1715 -1.0443 -0.2441
C 2.4573 0.0830 0.1882
N 1.7662 0.7553 -0.8761
C 2.1123 2.0077 -1.2702
O 1.5474 2.6547 -2.1285
C 0.6475 0.0664 -1.5107
C -0.5734 0.0469 -0.6325
C -1.2646 1.2347 -0.3627
C -2.3733 1.2354 0.4611
C -2.8199 0.0418 1.0381
O -3.9185 0.1477 1.8311
C -4.3892 -1.0423 2.4322
C -2.1458 -1.1460 0.7818
C -1.0250 -1.1281 -0.0526
H 4.7838 -1.6374 -1.3019
H 4.9498 -0.0283 -0.5649
H 3.9336 -0.2475 -2.0084
H 1.7373 -0.2894 0.9151
H 3.1242 0.8076 0.6662
H 2.9815 2.3932 -0.7162
H 0.9641 -0.9509 -1.7403
H 0.4506 0.5939 -2.4415
H -0.9225 2.1600 -0.8092
H -2.9168 2.1452 0.6721
H -3.6322 -1.4802 3.0851
H -4.6853 -1.7745 1.6790
H -5.2546 -0.7585 3.0212
H -2.4702 -2.0796 1.2140
H -0.5009 -2.0553 -0.2483

Harmonic vibrations (cm^-1): 20, 28, 46, 60, 84, 108, 154, 166, 194, 239, 259, 284, 302, 334, 358, 409, 424, 439, 470, 518, 524, 598, 645, 712, 725, 773, 823, 839, 860, 895, 948, 954, 978, 990, 1028, 1032, 1070, 1082, 1127, 1146, 1183, 1185, 1194, 1196, 1214, 1223, 1240, 1282, 1308, 1318, 1339, 1358, 1388, 1422, 1433, 1453, 1469, 1480, 1481, 1488, 1500, 1506, 1506, 1518, 1520, 1555, 1631, 1665, 1748, 2982, 3006, 3021, 3022, 3066, 3073, 3090, 3108, 3129, 3151, 3159, 3171, 3178, 3206, 3220
Zero-point energy: 157.3 kcal/mol
Entropy at 298.15 K (vibrations below 60 cm^-1 counted as 60): 518.2 J/(mol K)
Rotational constants (GHz): 1.244, 0.283, 0.246

COc1ccc(CN(C=O)CC(C)=O)cc1, C12H15NO3:

31
COc1ccc(CN(C=O)CC(C)=O)cc1 C12H15NO3
C -2.8838 -0.4577 3.4788
O -2.5849 0.6693 2.6752
C -1.9966 0.4301 1.4772
C -1.6980 -0.8363 0.9852
C -1.0875 -0.9593 -0.2628
C -0.7621 0.1555 -1.0218
C -0.0100 0.0214 -2.3186
N 1.4347 0.0778 -2.1438
C 2.1549 1.1558 -2.5399
O 3.3535 1.2868 -2.3839
C 2.1068 -1.0472 -1.5317
C 2.1115 -1.0704 -0.0056
C 2.2885 0.2383 0.7095
O 2.0277 -2.1315 0.5713
C -1.0780 1.4204 -0.5153
C -1.6887 1.5626 0.7161
H -1.9788 -1.0144 3.7262
H -3.3301 -0.0667 4.3864
H -3.5931 -1.1195 2.9795
H -1.9214 -1.7253 1.5535
H -0.8467 -1.9492 -0.6294
H -0.2605 -0.9246 -2.8029
H -0.2875 0.8259 -2.9995
H 1.5338 1.9191 -3.0310
H 1.6645 -1.9787 -1.8826
H 3.1524 -1.0065 -1.8443
H 2.5562 0.0467 1.7440
H 1.3495 0.7937 0.6767
H 3.0470 0.8434 0.2128
H -0.8354 2.3044 -1.0923
H -1.9376 2.5362 1.1131

Harmonic vibrations (cm^-1): 32, 38, 54, 73, 83, 95, 141, 154, 181, 209, 255, 268, 278, 317, 333, 381, 402, 424, 434, 466, 502, 525, 557, 570, 646, 683, 737, 770, 780, 828, 837, 857, 873, 948, 957, 964, 977, 1017, 1030, 1032, 1072, 1079, 1131, 1183, 1188, 1197, 1212, 1217, 1242, 1263, 1293, 1319, 1338, 1354, 1358, 1387, 1397, 1425, 1446, 1455, 1470, 1478, 1480, 1483, 1489, 1508, 1518, 1556, 1631, 1664, 1741, 1772, 2990, 3026, 3041, 3042, 3049, 3096, 3099, 3115, 3116, 3162, 3162, 3168, 3175, 3206, 3225
Zero-point energy: 159.7 kcal/mol
Entropy at 298.15 K (vibrations below 60 cm^-1 counted as 60): 531.4 J/(mol K)
Rotational constants (GHz): 0.961, 0.323, 0.288

COc1ccc(CN(C=O)CF)cc1, C10H12FNO2:

26
COc1ccc(CN(C=O)CF)cc1 C10H12FNO2
C -1.4782 -3.6213 -2.1882
O -2.0836 -2.4486 -1.6801
C -1.3267 -1.6691 -0.8655
C -0.0166 -1.9515 -0.4984
C 0.6605 -1.0676 0.3457
C 0.0538 0.0816 0.8275
C 0.7964 1.0482 1.7073
N 1.0830 2.3029 1.0145
C 0.4352 3.4513 1.3689
O -0.4325 3.5264 2.2093
C 2.0684 2.3131 0.0055
F 3.3461 2.2666 0.5550
C -1.2679 0.3486 0.4495
C -1.9514 -0.5125 -0.3857
H -1.1850 -4.2950 -1.3816
H -0.6044 -3.3813 -2.7962
H -2.2290 -4.1013 -2.8062
H 0.4876 -2.8362 -0.8542
H 1.6817 -1.2905 0.6290
H 0.2085 1.3159 2.5822
H 1.7396 0.6159 2.0405
H 0.7796 4.3193 0.7884
H 1.9713 1.4354 -0.6308
H 1.9941 3.2284 -0.5771
H -1.7574 1.2402 0.8212
H -2.9727 -0.3188 -0.6807

Harmonic vibrations (cm^-1): 17, 31, 53, 80, 107, 151, 176, 204, 260, 284, 318, 342, 369, 415, 424, 456, 506, 524, 601, 645, 706, 726, 773, 824, 839, 860, 899, 950, 978, 988, 1015, 1028, 1032, 1073, 1082, 1128, 1183, 1195, 1207, 1214, 1240, 1279, 1286, 1323, 1339, 1359, 1389, 1431, 1433, 1454, 1470, 1480, 1494, 1507, 1517, 1522, 1556, 1631, 1666, 1763, 2994, 3023, 3069, 3077, 3092, 3133, 3141, 3161, 3171, 3177, 3207, 3221
Zero-point energy: 131.9 kcal/mol
Entropy at 298.15 K (vibrations below 60 cm^-1 counted as 60): 484.5 J/(mol K)
Rotational constants (GHz): 1.418, 0.328, 0.287

COc1ccc(CN(C=O)CP(C)C)cc1, C12H18NO2P:

34
COc1ccc(CN(C=O)CP(C)C)cc1 C12H18NO2P
C -3.5268 4.0831 0.9553
O -2.5454 3.5433 1.8190
C -2.0691 2.3093 1.5117
C -2.4732 1.5596 0.4133
C -1.9088 0.2995 0.2012
C -0.9579 -0.2222 1.0638
C -0.3459 -1.5767 0.8182
N 1.0842 -1.5054 0.5743
C 1.9784 -2.0802 1.4139
O 3.1863 -2.0700 1.2689
C 1.5464 -0.7904 -0.5992
P 1.2856 -1.7673 -2.1560
C 1.9901 -0.5341 -3.3196
C 2.7076 -2.9162 -2.0119
C -0.5609 0.5485 2.1618
C -1.1067 1.7969 2.3881
H -3.1383 4.2024 -0.0574
H -3.7815 5.0555 1.3624
H -4.4178 3.4537 0.9302
H -3.2105 1.9339 -0.2795
H -2.2209 -0.2787 -0.6597
H -0.4939 -2.2274 1.6812
H -0.8328 -2.0459 -0.0391
H 1.4889 -2.5737 2.2673
H 0.9929 0.1480 -0.6816
H 2.6046 -0.5696 -0.4584
H 2.0819 -0.9821 -4.3080
H 1.3195 0.3208 -3.4001
H 2.9735 -0.1882 -2.9972
H 2.7790 -3.5148 -2.9195
H 2.5457 -3.5900 -1.1717
H 3.6444 -2.3833 -1.8490
H 0.1896 0.1648 2.8418
H -0.8079 2.3971 3.2355

Harmonic vibrations (cm^-1): 18, 22, 32, 48, 67, 96, 119, 156, 173, 190, 197, 231, 239, 254, 266, 284, 321, 351, 355, 384, 423, 443, 465, 524, 569, 642, 679, 684, 717, 732, 739, 768, 811, 827, 835, 844, 856, 886, 919, 947, 956, 967, 979, 986, 1021, 1031, 1082, 1128, 1169, 1183, 1195, 1214, 1224, 1240, 1287, 1298, 1309, 1319, 1336, 1337, 1345, 1394, 1426, 1450, 1454, 1461, 1468, 1472, 1477, 1480, 1480, 1492, 1507, 1518, 1556, 1632, 1666, 1737, 2979, 3023, 3026, 3031, 3035, 3038, 3088, 3092, 3106, 3113, 3122, 3127, 3130, 3160, 3171, 3172, 3206, 3221
Zero-point energy: 177.6 kcal/mol
Entropy at 298.15 K (vibrations below 60 cm^-1 counted as 60): 566.2 J/(mol K)
Rotational constants (GHz): 0.861, 0.222, 0.192

COc1ccc(CN(C=O)Cc2cccs2)cc1, C14H15NO2S:

33
COc1ccc(CN(C=O)Cc2cccs2)cc1 C14H15NO2S
C -1.1283 -1.0503 4.8452
O -1.5624 0.0874 4.1269
C -1.4197 0.0511 2.7757
C -1.8766 1.1807 2.0887
C -1.7771 1.2412 0.7121
C -1.2194 0.1824 -0.0145
C -1.0962 0.2743 -1.5119
N -0.2124 1.3573 -1.9185
C -0.7161 2.4610 -2.5266
O -1.8853 2.6412 -2.8032
C 1.1768 1.2935 -1.5113
C 1.8755 0.0740 -2.0281
C 2.4975 -0.8983 -1.2964
C 3.0550 -1.9289 -2.1039
C 2.8347 -1.7178 -3.4340
S 1.9573 -0.2726 -3.7110
C -0.7676 -0.9291 0.6791
C -0.8647 -1.0102 2.0707
H -0.0583 -1.2179 4.7103
H -1.3327 -0.8418 5.8897
H -1.6761 -1.9429 4.5379
H -2.3100 1.9905 2.6582
H -2.1380 2.1154 0.1844
H -0.7072 -0.6642 -1.9109
H -2.0585 0.4798 -1.9762
H 0.0660 3.1995 -2.7597
H 1.2463 1.2798 -0.4203
H 1.6648 2.2031 -1.8638
H 2.5460 -0.8725 -0.2173
H 3.5859 -2.7844 -1.7167
H 3.1351 -2.3340 -4.2643
H -0.3276 -1.7544 0.1331
H -0.5066 -1.8930 2.5769

Harmonic vibrations (cm^-1): 14, 27, 35, 40, 53, 82, 96, 156, 184, 233, 244, 271, 280, 320, 337, 350, 386, 414, 424, 470, 494, 525, 573, 588, 622, 645, 682, 711, 716, 726, 766, 771, 824, 837, 847, 858, 872, 894, 917, 950, 966, 986, 998, 1025, 1032, 1060, 1082, 1099, 1128, 1183, 1184, 1194, 1196, 1214, 1232, 1244, 1276, 1282, 1304, 1338, 1352, 1364, 1389, 1407, 1429, 1453, 1470, 1480, 1483, 1485, 1489, 1507, 1517, 1555, 1582, 1631, 1665, 1744, 2980, 3021, 3029, 3052, 3084, 3089, 3123, 3159, 3171, 3175, 3204, 3204, 3219, 3225, 3254
Zero-point energy: 166.2 kcal/mol
Entropy at 298.15 K (vibrations below 60 cm^-1 counted as 60): 553.8 J/(mol K)
Rotational constants (GHz): 0.598, 0.219, 0.170

CP(C)CN(C=O)CC#N, C6H11N2OP:

21
CP(C)CN(C=O)CC#N C6H11N2OP
C -0.8199 -0.5334 -2.0779
P -1.3386 0.2506 -0.5027
C -2.6360 -0.9294 0.0328
C 0.0325 -0.3924 0.5756
N 1.2671 0.3425 0.3831
C 2.3461 -0.2009 -0.2447
O 3.3913 0.3760 -0.4546
C 1.3509 1.7017 0.8661
C 1.2216 1.7493 2.3299
N 1.0815 1.7583 3.4772
H -0.6821 -1.6111 -1.9731
H 0.1132 -0.0842 -2.4180
H -1.5734 -0.3452 -2.8413
H -3.4917 -0.8440 -0.6352
H -2.2822 -1.9616 0.0198
H -2.9706 -0.6780 1.0381
H -0.2728 -0.3231 1.6231
H 0.2223 -1.4452 0.3559
H 2.1632 -1.2400 -0.5526
H 0.5587 2.3121 0.4312
H 2.3189 2.0983 0.5673

Harmonic vibrations (cm^-1): 34, 44, 46, 106, 137, 186, 201, 209, 236, 280, 285, 316, 347, 354, 390, 582, 668, 686, 728, 739, 806, 838, 873, 903, 940, 951, 968, 1001, 1027, 1190, 1228, 1296, 1316, 1320, 1337, 1378, 1420, 1461, 1464, 1469, 1475, 1476, 1478, 1483, 1752, 2297, 3001, 3022, 3025, 3028, 3062, 3082, 3112, 3116, 3128, 3131, 3133
Zero-point energy: 105.2 kcal/mol
Entropy at 298.15 K (vibrations below 60 cm^-1 counted as 60): 462.2 J/(mol K)
Rotational constants (GHz): 1.456, 0.768, 0.557